Torsional profiles, calculated (gas phase, the rest relaxed at each angle, atoms numbered as in the SMILES, hydrogens last, from a machine-learned potential, ±0.1 kcal/mol)

**C/C=C/COC**

C3-C4-O5-C6 angle (degrees)	energy (kcal/mol)
0	5.1
30	2.9
60	0.1
90	0.7
120	2.5
150	1.2
180	0.2
210	1.2
240	2.5
270	0.7
300	0.1
330	2.9

**C=Cc1cc[nH]c(=O)c1**

C1-C2-C3-C4 angle (degrees)	energy (kcal/mol)
0	0.0
30	0.8
60	3.2
90	4.3
120	2.5
150	1.3
180	1.5
210	1.3
240	2.5
270	4.3
300	3.2
330	0.8

**C[C@@H](Cl)c1cccs1**

C1-C2-C4-C5 angle (degrees)	energy (kcal/mol)
0	0.5
30	1.0
60	1.5
90	0.7
120	0.1
150	0.2
180	1.1
210	1.0
240	0.9
270	0.9
300	0.8
330	0.4

**Clc1ccc(-c2ccccn2)cc1**

C4-C5-C6-C7 angle (degrees)	energy (kcal/mol)
0	0.2
30	0.0
60	2.0
90	4.0
120	1.9
150	0.0
180	0.2
210	0.0
240	1.9
270	4.0
300	2.0
330	0.0

**N#CCC1=NOCC1**

C2-C3-C4-N5 angle (degrees)	energy (kcal/mol)
0	2.2
30	2.9
60	3.4
90	1.5
120	0.0
150	0.5
180	1.6
210	0.5
240	0.0
270	1.5
300	3.4
330	2.9